**Calculated vibrations (isolated molecules, harmonic)**

C#CCN[C@@H](F)C(=O)O, C5H6FNO2:

Harmonic vibrations (cm^-1): 45, 55, 86, 171, 198, 250, 320, 332, 389, 569, 572, 621, 646, 674, 680, 740, 779, 900, 930, 975, 1018, 1092, 1186, 1235, 1299, 1322, 1358, 1393, 1445, 1505, 1546, 1833, 2183, 3031, 3102, 3136, 3463, 3558, 3765
Zero-point energy: 69.2 kcal/mol
Entropy at 298.15 K (vibrations below 60 cm^-1 counted as 60): 401.8 J/(mol K)
Rotational constants (GHz): 3.106, 0.905, 0.858

CC(C)[C@@H]1CC[C@@H]1c1ccc([N+](=O)[O-])cc1, C13H17NO2:

Harmonic vibrations (cm^-1): 30, 44, 56, 83, 122, 133, 173, 196, 222, 240, 254, 297, 309, 324, 368, 420, 426, 459, 466, 529, 556, 617, 637, 693, 717, 755, 765, 783, 851, 865, 870, 885, 910, 931, 957, 960, 974, 985, 986, 997, 1022, 1035, 1062, 1089, 1126, 1135, 1159, 1166, 1202, 1203, 1217, 1234, 1255, 1259, 1271, 1274, 1314, 1326, 1344, 1356, 1377, 1386, 1403, 1406, 1421, 1449, 1488, 1493, 1498, 1507, 1511, 1516, 1535, 1581, 1647, 1652, 3014, 3026, 3027, 3033, 3057, 3067, 3079, 3098, 3102, 3111, 3113, 3116, 3129, 3182, 3200, 3233, 3233
Zero-point energy: 175.2 kcal/mol
Entropy at 298.15 K (vibrations below 60 cm^-1 counted as 60): 511.7 J/(mol K)
Rotational constants (GHz): 1.029, 0.276, 0.260

Cc1onc(N)c1[N+](=O)[O-], C4H5N3O3:

Harmonic vibrations (cm^-1): 71, 100, 151, 204, 220, 282, 358, 382, 440, 456, 492, 579, 623, 624, 702, 782, 788, 843, 921, 1002, 1062, 1116, 1139, 1214, 1341, 1417, 1421, 1479, 1487, 1522, 1552, 1580, 1640, 1685, 3065, 3140, 3165, 3589, 3713
Zero-point energy: 66.3 kcal/mol
Entropy at 298.15 K (vibrations below 60 cm^-1 counted as 60): 389.8 J/(mol K)
Rotational constants (GHz): 1.752, 1.604, 0.843